# Bond strengths, calculated (gas phase, 298.15 K, some bonds left out, ±0.02 eV)

## CC(C)CC(=O)OC(=O)Cc1ccc(N)cc1

bond: radicals formed | bond dissociation enthalpy (eV)
- C-H: CC(C)CC(=O)OC(=O)Cc1[c]cc(N)cc1 + [H] | 4.886
- C-H: CC(C)CC(=O)OC(=O)Cc1c[c]c(N)cc1 + [H] | 4.881
- C-N: CC(C)CC(=O)OC(=O)Cc1cc[c]cc1 + [NH2] | 4.507
- C-H: [CH2]C(C)CC(=O)OC(=O)Cc1ccc(N)cc1 + [H] | 4.431
- C-C: [CH2]C(=O)OC(=O)CC(C)C + Nc1cc[c]cc1 | 4.352
- C-H: C[C](C)CC(=O)OC(=O)Cc1ccc(N)cc1 + [H] | 4.197
- C-H: CC(C)[CH]C(=O)OC(=O)Cc1ccc(N)cc1 + [H] | 4.076
- C-C: [CH2]C(C)C + Nc1ccc(CC(=O)O[C]=O)cc1 | 3.978
- N-H: CC(C)CC(=O)OC(=O)Cc1ccc([NH])cc1 + [H] | 3.959
- C-O: CC(C)CC([O])=O + Nc1ccc(C[C]=O)cc1 | 3.943
- C-O: CC(C)C[C]=O + Nc1ccc(CC([O])=O)cc1 | 3.935
- C-C: [CH3] + C[CH]CC(=O)OC(=O)Cc1ccc(N)cc1 | 3.834
- C-C: C[CH]C + [CH2]C(=O)OC(=O)Cc1ccc(N)cc1 | 3.684
- C-H: CC(C)CC(=O)OC(=O)[CH]c1ccc(N)cc1 + [H] | 3.567
- C-C: CC(C)CC(=O)O[C]=O + [CH2]c1ccc(N)cc1 | 3.364

## CCC(=O)OC(C)=O

- C-H: [CH2]CC(=O)OC(C)=O + [H] | 4.421
- C-H: [CH2]C(=O)OC(=O)CC + [H] | 4.249
- C-H: C[CH]C(=O)OC(C)=O + [H] | 4.006
- C-C: CCC(=O)O[C]=O + [CH3] | 3.916
- C-C: [CH2]C + CC(=O)O[C]=O | 3.890
- C-O: CCC([O])=O + C[C]=O | 3.887
- C-O: CC[C]=O + CC([O])=O | 3.874
- C-C: [CH3] + [CH2]C(=O)OC(C)=O | 3.724

## CCCC(=O)OC(=O)CC(=O)OC

- C-H: [CH2]CCC(=O)OC(=O)CC(=O)OC + [H] | 4.431
- C-O: CCCC(=O)OC(=O)C[C]=O + C[O] | 4.389
- C-H: [CH2]OC(=O)CC(=O)OC(=O)CCC + [H] | 4.342
- C-H: C[CH]CC(=O)OC(=O)CC(=O)OC + [H] | 4.323
- C-H: CCCC(=O)OC(=O)[CH]C(=O)OC + [H] | 4.089
- C-H: CC[CH]C(=O)OC(=O)CC(=O)OC + [H] | 4.076
- C-O: CCC[C]=O + COC(=O)CC([O])=O | 4.028
- C-C: [CH2]CC + COC(=O)CC(=O)O[C]=O | 4.027
- C-O: CCCC([O])=O + COC(=O)C[C]=O | 3.970
- C-C: [CH3] + [CH2]CC(=O)OC(=O)CC(=O)OC | 3.908
- C-O: CCCC(=O)OC(=O)CC([O])=O + [CH3] | 3.900
- C-C: [CH2]C(=O)OC(=O)CCC + CO[C]=O | 3.832
- C-C: [CH2]C + [CH2]C(=O)OC(=O)CC(=O)OC | 3.747
- C-C: CCCC(=O)O[C]=O + [CH2]C(=O)OC | 3.688

## CCCC(=O)OC(=O)CCc1ccccc1

- C-H: CCCC(=O)OC(=O)CCc1cc[c]cc1 + [H] | 4.897
- C-H: CCCC(=O)OC(=O)CCc1c[c]ccc1 + [H] | 4.884
- C-H: CCCC(=O)OC(=O)CCc1[c]cccc1 + [H] | 4.870
- C-C: [CH2]CC(=O)OC(=O)CCC + [c]1ccccc1 | 4.558
- C-H: [CH2]CCC(=O)OC(=O)CCc1ccccc1 + [H] | 4.423
- C-H: C[CH]CC(=O)OC(=O)CCc1ccccc1 + [H] | 4.318
- C-H: CCCC(=O)OC(=O)[CH]Cc1ccccc1 + [H] | 4.093
- C-H: CC[CH]C(=O)OC(=O)CCc1ccccc1 + [H] | 4.036
- C-C: CCCC(=O)O[C]=O + [CH2]Cc1ccccc1 | 3.985
- C-C: [CH2]CC + O=[C]OC(=O)CCc1ccccc1 | 3.972
- C-O: CCC[C]=O + [O]C(=O)CCc1ccccc1 | 3.968
- C-O: CCCC([O])=O + O=[C]CCc1ccccc1 | 3.954
- C-C: [CH3] + [CH2]CC(=O)OC(=O)CCc1ccccc1 | 3.935
- C-H: CCCC(=O)OC(=O)C[CH]c1ccccc1 + [H] | 3.909
- C-C: [CH2]C + [CH2]C(=O)OC(=O)CCc1ccccc1 | 3.719
- C-C: [CH2]C(=O)OC(=O)CCC + [CH2]c1ccccc1 | 3.251

## CCCC(=O)OC(=O)CN

- C-H: [CH2]CCC(=O)OC(=O)CN + [H] | 4.420
- N-H: CCCC(=O)OC(=O)C[NH] + [H] | 4.403
- C-H: C[CH]CC(=O)OC(=O)CN + [H] | 4.323
- C-H: CC[CH]C(=O)OC(=O)CN + [H] | 4.049
- C-C: [CH2]CC + NCC(=O)O[C]=O | 3.927
- C-C: [CH3] + [CH2]CC(=O)OC(=O)CN | 3.900
- C-O: CCCC([O])=O + NC[C]=O | 3.875
- C-C: [CH2]C + [CH2]C(=O)OC(=O)CN | 3.728
- C-C: CCCC(=O)O[C]=O + [CH2]N | 3.599
- C-N: [CH2]C(=O)OC(=O)CCC + [NH2] | 3.551
- C-H: CCCC(=O)OC(=O)[CH]N + [H] | 3.418

## CCCC(=O)OC(=O)COc1ccccc1

- C-H: CCCC(=O)OC(=O)COc1cc[c]cc1 + [H] | 4.910
- C-H: CCCC(=O)OC(=O)COc1[c]cccc1 + [H] | 4.908
- C-H: CCCC(=O)OC(=O)COc1c[c]ccc1 + [H] | 4.866
- C-O: CCCC(=O)OC(=O)C[O] + [c]1ccccc1 | 4.408
- C-H: [CH2]CCC(=O)OC(=O)COc1ccccc1 + [H] | 4.392
- C-H: C[CH]CC(=O)OC(=O)COc1ccccc1 + [H] | 4.319
- C-H: CC[CH]C(=O)OC(=O)COc1ccccc1 + [H] | 4.070
- C-C: [CH2]CC + O=[C]OC(=O)COc1ccccc1 | 4.026
- C-O: CCC[C]=O + [O]C(=O)COc1ccccc1 | 4.023
- C-O: CCCC([O])=O + O=[C]COc1ccccc1 | 3.933
- C-C: [CH3] + [CH2]CC(=O)OC(=O)COc1ccccc1 | 3.878
- C-H: CCCC(=O)OC(=O)[CH]Oc1ccccc1 + [H] | 3.797
- C-C: [CH2]C + [CH2]C(=O)OC(=O)COc1ccccc1 | 3.719
- C-C: CCCC(=O)O[C]=O + [CH2]Oc1ccccc1 | 3.712
- C-O: [CH2]C(=O)OC(=O)CCC + [O]c1ccccc1 | 2.619

## CCCC(=O)OC(C)=O

- C-H: [CH2]CCC(=O)OC(C)=O + [H] | 4.409
- C-H: C[CH]CC(=O)OC(C)=O + [H] | 4.297
- C-H: [CH2]C(=O)OC(=O)CCC + [H] | 4.237
- C-H: CC[CH]C(=O)OC(C)=O + [H] | 4.036
- C-C: CCCC(=O)O[C]=O + [CH3] | 3.918
- C-C: [CH2]CC + CC(=O)O[C]=O | 3.902
- C-C: [CH3] + [CH2]CC(=O)OC(C)=O | 3.898
- C-O: CCCC([O])=O + C[C]=O | 3.882
- C-O: CCC[C]=O + CC([O])=O | 3.875
- C-C: [CH2]C + [CH2]C(=O)OC(C)=O | 3.680

## CN(C)CC(=O)OC(=O)CC(C)(C)C

- C-H: [CH2]C(C)(C)CC(=O)OC(=O)CN(C)C + [H] | 4.442
- C-H: CN(C)CC(=O)OC(=O)[CH]C(C)(C)C + [H] | 4.180
- C-H: [CH2]N(C)CC(=O)OC(=O)CC(C)(C)C + [H] | 4.057
- C-C: CN(C)CC(=O)O[C]=O + [CH2]C(C)(C)C | 4.002
- C-O: CN(C)C[C]=O + CC(C)(C)CC([O])=O | 3.870
- C-C: C[C](C)CC(=O)OC(=O)CN(C)C + [CH3] | 3.766
- C-C: [CH2]C(=O)OC(=O)CN(C)C + C[C](C)C | 3.691
- C-C: [CH2]N(C)C + CC(C)(C)CC(=O)O[C]=O | 3.561
- C-H: CN(C)[CH]C(=O)OC(=O)CC(C)(C)C + [H] | 3.459
- C-N: [CH3] + C[N]CC(=O)OC(=O)CC(C)(C)C | 3.440
- C-N: C[N]C + [CH2]C(=O)OC(=O)CC(C)(C)C | 3.290